# Tautomeric equilibria (computed, isolated molecules, 298.15 K, machine-learned potential, ±0.3 kcal/mol)

tautomer A: tautomer B | ΔH (A to B) (kcal/mol) | ΔG (A to B) (kcal/mol)
O=CCC1CC1: OC=CC1CC1 | 6.8 | 7.3